Bonds broken and formed, computed (gas phase, 298.15 K, bond dissociation enthalpies in kJ/mol, ±2 kJ/mol)

CC(=O)CC(N)CN + BrBr (bromine) → CC(=O)Br + NCC(N)CBr
Broken: C-C in CC(=O)CC(N)CN 354.5, Br-Br in BrBr (bromine) 192.5
Formed: C-Br in CC(=O)Br 290.0, C-Br in NCC(N)CBr 301.5
ΔH = 547.0 - 591.5 = -44.5 kJ/mol

NC(=O)COCO + CCl (chloromethane) → COCO + NC(=O)CCl
Broken: O-C in NC(=O)COCO 341.7, C-Cl in CCl (chloromethane) 349.7
Formed: O-C in COCO 346.4, C-Cl in NC(=O)CCl 335.7
ΔH = 691.4 - 682.1 = 9.3 kJ/mol

C=CC=NO + N (ammonia) → C=CC=NN + O (water)
Broken: N-O in C=CC=NO 265.2, N-H in N (ammonia) 448.6
Formed: N-N in C=CC=NN 268.0, O-H in O (water) 496.4
ΔH = 713.8 - 764.4 = -50.6 kJ/mol

CC(C)COC(=O)NCS(C)(=O)=O + OO (hydrogen peroxide) → CS(=O)(=O)CNC(=O)O + CC(C)COO
Broken: C-O in CC(C)COC(=O)NCS(C)(=O)=O 423.8, O-O in OO (hydrogen peroxide) 209.5
Formed: C-O in CS(=O)(=O)CNC(=O)O 462.1, O-O in CC(C)COO 183.4
ΔH = 633.3 - 645.5 = -12.2 kJ/mol